Computed effects of one substituent (gas phase, 298.15 K, ±0.5 kcal/mol)

Bond dissociation enthalpy

substituent: molecule, product, bond dissociation enthalpy (kcal/mol)
carboxy: NC(=O)CC(=O)CC(=O)O, NC(=O)CC(=O)[CH]C(=O)O + [H], 92.9
hydroxymethyl: NC(=O)CC(=O)CCO, NC(=O)CC(=O)[CH]CO + [H], 93.8
vinyl: C=CCC(=O)CC(N)=O, C=C[CH]C(=O)CC(N)=O + [H], 80.1
4-methylphenyl: Cc1ccc(CC(=O)CC(N)=O)cc1, Cc1ccc([CH]C(=O)CC(N)=O)cc1 + [H], 82.8
cyano: N#CCC(=O)CC(N)=O, N#C[CH]C(=O)CC(N)=O + [H], 90.8
hydroxy: NC(=O)CC(=O)CO, NC(=O)CC(=O)[CH]O + [H], 79.8
acetamido: CC(=O)NCC(=O)CC(N)=O, CC(=O)N[CH]C(=O)CC(N)=O + [H], 79.2
4-aminophenyl: NC(=O)CC(=O)Cc1ccc(N)cc1, NC(=O)CC(=O)[CH]c1ccc(N)cc1 + [H], 80.5
benzyl: NC(=O)CC(=O)CCc1ccccc1, NC(=O)CC(=O)[CH]Cc1ccccc1 + [H], 91.9
trifluoromethyl: NC(=O)CC(=O)CC(F)(F)F, NC(=O)CC(=O)[CH]C(F)(F)F + [H], 98.1
trimethylsilyl: C[Si](C)(C)CC(=O)CC(N)=O, C[Si](C)(C)[CH]C(=O)CC(N)=O + [H], 95.9
bromo: NC(=O)CC(=O)CBr, NC(=O)CC(=O)[CH]Br + [H], 91.1

carbamoyl: CCCCCCCC(N)=O, CCCCC[CH]CC(N)=O + [H], 98.2
methoxy: CCCCCCCOC, CCCCC[CH]COC + [H], 99.5
fluoro: CCCCCCCF, CCCCC[CH]CF + [H], 100.2
ethyl: CCCCCCCCC, CCC[CH]CCCCC + [H], 98.6
bromo: CCCCCCCBr, CCCCC[CH]CBr + [H], 96.5
carboxy: CCCCCCCC(=O)O, CCCCC[CH]CC(=O)O + [H], 99.3
chloro: CCCCCCCCl, CCCCC[CH]CCl + [H], 98.2
isopropyl: CCCCCCCC(C)C, CCCCC[CH]CC(C)C + [H], 98.4
mercapto: CCCCCCCS, CCCCC[CH]CS + [H], 98.3
tert-butyl: CCCCCCCC(C)(C)C, CCCCC[CH]CC(C)(C)C + [H], 97.8
acetamido: CCCCCCCNC(C)=O, CCCCC[CH]CNC(C)=O + [H], 99.7
acetoxy: CCCCCCCOC(C)=O, CCCCC[CH]COC(C)=O + [H], 99.6

Deprotonation enthalpy

substituent: molecule, product, deprotonation enthalpy (kcal/mol)
methylthio: CSc1cccc(C(=O)CS(C)(=O)=O)c1, CSc1cccc(C(=O)[CH-]S(C)(=O)=O)c1, 335.6
ethyl: CCc1cccc(C(=O)CS(C)(=O)=O)c1, CCc1cccc(C(=O)[CH-]S(C)(=O)=O)c1, 336.7
tert-butyl: CC(C)(C)c1cccc(C(=O)CS(C)(=O)=O)c1, CC(C)(C)c1cccc(C(=O)[CH-]S(C)(=O)=O)c1, 336.8
bromo: CS(=O)(=O)CC(=O)c1cccc(Br)c1, CS(=O)(=O)[CH-]C(=O)c1cccc(Br)c1, 332.0
cyano: CS(=O)(=O)CC(=O)c1cccc(C#N)c1, CS(=O)(=O)[CH-]C(=O)c1cccc(C#N)c1, 328.0
isopropyl: CC(C)c1cccc(C(=O)CS(C)(=O)=O)c1, CC(C)c1cccc(C(=O)[CH-]S(C)(=O)=O)c1, 336.8
amino: CS(=O)(=O)CC(=O)c1cccc(N)c1, CS(=O)(=O)[CH-]C(=O)c1cccc(N)c1, 337.0
carboxy: CS(=O)(=O)CC(=O)c1cccc(C(=O)O)c1, CS(=O)(=O)[CH-]C(=O)c1cccc(C(=O)O)c1, 331.7
carbamoyl: CS(=O)(=O)CC(=O)c1cccc(C(N)=O)c1, CS(=O)(=O)[CH-]C(=O)c1cccc(C(N)=O)c1, 332.5
acetamido: CC(=O)Nc1cccc(C(=O)CS(C)(=O)=O)c1, CC(=O)Nc1cccc(C(=O)[CH-]S(C)(=O)=O)c1, 333.9
ethynyl: C#Cc1cccc(C(=O)CS(C)(=O)=O)c1, C#Cc1cccc(C(=O)[CH-]S(C)(=O)=O)c1, 333.4
methoxycarbonyl: COC(=O)c1cccc(C(=O)CS(C)(=O)=O)c1, COC(=O)c1cccc(C(=O)[CH-]S(C)(=O)=O)c1, 333.8